**Reaction enthalpies from bond strengths, calculated (gas phase, 298.15 K, bond dissociation enthalpies in kcal/mol, ±0.5 kcal/mol)**

CC(Br)c1ccc(N)cc1 + CCl → CCC(Br)c1ccc(N)cc1 + Cl: ΔH -7.9 kcal/mol
  broken: C-H in CC(Br)c1ccc(N)cc1 99.4, C-Cl in CCl 83.6
  formed: C-C in CCC(Br)c1ccc(N)cc1 87.9, H-Cl in Cl 103.0